## Vibrations, computed (gas phase, harmonic)

### C=C(C)C/C=C\CCl, C7H11Cl

Frequencies (harmonic, cm-1): 31, 44, 66, 158, 188, 251, 267, 380, 429, 442, 540, 562, 696, 723, 781, 852, 904, 915, 955, 973, 999, 1008, 1041, 1067, 1102, 1185, 1227, 1280, 1292, 1303, 1328, 1417, 1434, 1451, 1480, 1488, 1499, 1506, 1701, 1713, 3030, 3045, 3090, 3092, 3103, 3131, 3142, 3149, 3165, 3179, 3230
Zero-point energy: 101.5 kcal/mol
Entropy at 298.15 K (vibrations below 60 cm^-1 counted as 60): 407.3 J/(mol K)
Rotational constants (GHz): 3.109, 0.848, 0.714

### C=C(C)C/C=C/CF, C7H11F

Frequencies (harmonic, cm-1): 44, 52, 95, 122, 181, 251, 279, 366, 401, 447, 508, 571, 729, 779, 856, 917, 926, 982, 992, 999, 1033, 1035, 1068, 1105, 1145, 1212, 1266, 1302, 1314, 1332, 1353, 1414, 1417, 1452, 1479, 1489, 1502, 1516, 1704, 1725, 3030, 3032, 3054, 3084, 3091, 3109, 3130, 3138, 3142, 3158, 3231
Zero-point energy: 102.3 kcal/mol
Entropy at 298.15 K (vibrations below 60 cm^-1 counted as 60): 402.5 J/(mol K)
Rotational constants (GHz): 5.614, 0.740, 0.700

### C=C(C)C/C=C\CF, C7H11F

Frequencies (harmonic, cm-1): 28, 52, 60, 163, 192, 249, 315, 392, 428, 478, 539, 571, 718, 753, 853, 916, 923, 964, 992, 1012, 1017, 1033, 1056, 1069, 1132, 1217, 1265, 1289, 1305, 1326, 1388, 1413, 1450, 1453, 1483, 1492, 1504, 1521, 1702, 1716, 3026, 3046, 3058, 3087, 3094, 3124, 3128, 3143, 3149, 3174, 3231
Zero-point energy: 102.5 kcal/mol
Entropy at 298.15 K (vibrations below 60 cm^-1 counted as 60): 400.6 J/(mol K)
Rotational constants (GHz): 4.654, 0.903, 0.832

### C=C(C)C/C=C/OC, C7H12O

Frequencies (harmonic, cm-1): 48, 70, 85, 179, 221, 256, 286, 329, 334, 408, 438, 530, 635, 738, 803, 852, 907, 912, 965, 984, 997, 1035, 1066, 1112, 1181, 1184, 1230, 1258, 1300, 1317, 1340, 1379, 1413, 1451, 1477, 1479, 1489, 1502, 1503, 1517, 1702, 1711, 3021, 3023, 3030, 3073, 3087, 3092, 3128, 3140, 3160, 3187, 3191, 3228
Zero-point energy: 110.0 kcal/mol
Entropy at 298.15 K (vibrations below 60 cm^-1 counted as 60): 401.4 J/(mol K)
Rotational constants (GHz): 4.455, 0.881, 0.856